Bond strengths of COC(=O)CC(CO)CCC(C)C (calculated, gas phase, 298.15 K, ±0.6 kcal/mol)

| bond | radicals formed | bond dissociation enthalpy (kcal/mol) |
| --- | --- | --- |
| C-O | [CH3] + CC(C)CCC(CO)CC([O])=O | 88.1 |
| C-O | C[O] + CC(C)CCC(CO)C[C]=O | 101.2 |
| C-C | CO[C]=O + [CH2]C(CO)CCC(C)C | 95.4 |
| C-C | [CH2]C(=O)OC + CC(C)CC[CH]CO | 86.5 |
| C-C | COC(=O)C[CH]CCC(C)C + [CH2]O | 86.4 |
| C-O | [CH2]C(CCC(C)C)CC(=O)OC + [OH] | 95.5 |
| C-C | COC(=O)C[CH]CO + [CH2]CC(C)C | 87.7 |
| C-C | [CH2]C(CO)CC(=O)OC + [CH2]C(C)C | 88.8 |
| C-C | [CH2]CC(CO)CC(=O)OC + C[CH]C | 86.8 |
| C-C | C[CH]CCC(CO)CC(=O)OC + [CH3] | 88.2 |
| C-H | [CH2]OC(=O)CC(CO)CCC(C)C + [H] | 99.5 |
| C-H | COC(=O)[CH]C(CO)CCC(C)C + [H] | 95.1 |
| C-H | COC(=O)C[C](CO)CCC(C)C + [H] | 98.1 |
| C-H | COC(=O)CC([CH]O)CCC(C)C + [H] | 96.0 |
| O-H | COC(=O)CC(C[O])CCC(C)C + [H] | 105.6 |
| C-H | COC(=O)CC([CH]CC(C)C)CO + [H] | 98.8 |
| C-H | COC(=O)CC(CO)C[CH]C(C)C + [H] | 98.6 |
| C-H | COC(=O)CC(CO)CC[C](C)C + [H] | 96.5 |
| C-H | [CH2]C(C)CCC(CO)CC(=O)OC + [H] | 101.8 |